**Calculated heats of reaction (gas phase, 298.15 K, ±0.03 eV)**

| reaction | ΔH (eV) | Gibbs energy of reaction (eV) |
| --- | --- | --- |
| NC1C(=O)OC(=O)C1Cl + Cl (hydrogen chloride) → NC1CC(=O)OC1=O + ClCl (chlorine) | 1.054 | 1.028 |
| NC1(Cl)CC(=O)OC1=O + Cl (hydrogen chloride) → NC1CC(=O)OC1=O + ClCl (chlorine) | 1.356 | 1.316 |
| CC1CC(=O)OC1=O + CN (methylamine) → NCC1CC(=O)OC1=O + C (methane) | -0.282 | -0.183 |
| NCC1C(=O)OC(=O)C1Cl + Cl (hydrogen chloride) → NCC1CC(=O)OC1=O + ClCl (chlorine) | 1.072 | 1.042 |
| NCC1(Cl)CC(=O)OC1=O + Cl (hydrogen chloride) → NCC1CC(=O)OC1=O + ClCl (chlorine) | 1.182 | 1.148 |
| O=C1OC(=O)C(CF)C1Cl + Cl (hydrogen chloride) → O=C1CC(CF)C(=O)O1 + ClCl (chlorine) | 1.028 | 0.999 |
| O=C1CC(Cl)(CF)C(=O)O1 + Cl (hydrogen chloride) → O=C1CC(CF)C(=O)O1 + ClCl (chlorine) | 1.112 | 1.077 |
| CC1CC(=O)OC1=O + CF (fluoromethane) → O=C1CC(CF)C(=O)O1 + C (methane) | -0.190 | -0.127 |
| O=CC1CC(=O)OC1=O + [H][H] (hydrogen) → O=C1CC(CO)C(=O)O1 | -0.875 | -0.478 |
| O=C1CC(Cl)(CO)C(=O)O1 + Cl (hydrogen chloride) → O=C1CC(CO)C(=O)O1 + ClCl (chlorine) | 1.110 | 1.092 |
| C=C1CC(=O)OC1=O + O (water) → O=C1CC(CO)C(=O)O1 | -0.370 | 0.127 |
| CC1CC(=O)OC1=O + CO (methanol) → O=C1CC(CO)C(=O)O1 + C (methane) | -0.272 | -0.162 |
| O=C1CC(C(O)Cl)C(=O)O1 + Cl (hydrogen chloride) → O=C1CC(CO)C(=O)O1 + ClCl (chlorine) | 1.456 | 1.409 |
| O=C1CC(F)(Cl)C(=O)O1 + Cl (hydrogen chloride) → O=C1CC(F)C(=O)O1 + ClCl (chlorine) | 1.186 | 1.152 |
| O=C1OC(=O)C(Cl)C1F + Cl (hydrogen chloride) → O=C1CC(F)C(=O)O1 + ClCl (chlorine) | 0.972 | 0.944 |
| O=C1OC(=O)C(Cl)C1O + Cl (hydrogen chloride) → O=C1CC(O)C(=O)O1 + ClCl (chlorine) | 0.992 | 0.970 |
| O=C1CC(=O)C(=O)O1 + [H][H] (hydrogen) → O=C1CC(O)C(=O)O1 | -1.032 | -0.644 |
| O=C1C=CC(=O)O1 + O (water) → O=C1CC(O)C(=O)O1 | -0.340 | 0.112 |
| O=C1CC(O)(Cl)C(=O)O1 + Cl (hydrogen chloride) → O=C1CC(O)C(=O)O1 + ClCl (chlorine) | 1.311 | 1.272 |